Computed bond dissociation enthalpy by substituent (isolated molecules, 298.15 K, ±0.6 kcal/mol)

substituent: molecule | product | bond dissociation enthalpy (kcal/mol)
carboxymethyl: O=C(O)CCCC(F)Cl | [CH2]CCC(=O)O + F[CH]Cl | 92.7
dimethylphosphino: CP(C)CCC(F)Cl | [CH2]CP(C)C + F[CH]Cl | 90.9
formyl: O=CCCC(F)Cl | [CH2]CC=O + F[CH]Cl | 92.7
allyl: C=CCCCC(F)Cl | [CH2]CCC=C + F[CH]Cl | 92.4
H: CCC(F)Cl | [CH2]C + F[CH]Cl | 92.2
carbamoyl: NC(=O)CCC(F)Cl | [CH2]CC(N)=O + F[CH]Cl | 93.6
ethyl: CCCCC(F)Cl | [CH2]CCC + F[CH]Cl | 92.5
carboxy: O=C(O)CCC(F)Cl | [CH2]CC(=O)O + F[CH]Cl | 92.9

ethyl: CCc1ccc2c(C#N)c[nH]c2c1 | CCc1c[c]c2c(C#N)c[nH]c2c1 + [H] | 114.2
cyclopropyl: N#Cc1c[nH]c2cc(C3CC3)ccc12 | N#Cc1c[nH]c2cc(C3CC3)c[c]c12 + [H] | 114.2
methylsulfonyl: CS(=O)(=O)c1ccc2c(C#N)c[nH]c2c1 | CS(=O)(=O)c1c[c]c2c(C#N)c[nH]c2c1 + [H] | 114.9
methyl: Cc1ccc2c(C#N)c[nH]c2c1 | Cc1c[c]c2c(C#N)c[nH]c2c1 + [H] | 114.2
bromo: N#Cc1c[nH]c2cc(Br)ccc12 | N#Cc1c[nH]c2cc(Br)c[c]c12 + [H] | 114.6
ethynyl: C#Cc1ccc2c(C#N)c[nH]c2c1 | C#Cc1c[c]c2c(C#N)c[nH]c2c1 + [H] | 114.6
formyl: N#Cc1c[nH]c2cc(C=O)ccc12 | N#Cc1c[nH]c2cc(C=O)c[c]c12 + [H] | 114.8
cyano: N#Cc1ccc2c(C#N)c[nH]c2c1 | N#Cc1c[c]c2c(C#N)c[nH]c2c1 + [H] | 115.1
vinyl: C=Cc1ccc2c(C#N)c[nH]c2c1 | C=Cc1c[c]c2c(C#N)c[nH]c2c1 + [H] | 114.3
aminomethyl: N#Cc1c[nH]c2cc(CN)ccc12 | N#Cc1c[nH]c2cc(CN)c[c]c12 + [H] | 114.2
methoxy: COc1ccc2c(C#N)c[nH]c2c1 | COc1c[c]c2c(C#N)c[nH]c2c1 + [H] | 114.4
methoxycarbonyl: COC(=O)c1ccc2c(C#N)c[nH]c2c1 | COC(=O)c1c[c]c2c(C#N)c[nH]c2c1 + [H] | 114.6
acetoxy: CC(=O)Oc1ccc2c(C#N)c[nH]c2c1 | CC(=O)Oc1c[c]c2c(C#N)c[nH]c2c1 + [H] | 114.7
carboxy: N#Cc1c[nH]c2cc(C(=O)O)ccc12 | N#Cc1c[nH]c2cc(C(=O)O)c[c]c12 + [H] | 114.7
acetamido: CC(=O)Nc1ccc2c(C#N)c[nH]c2c1 | CC(=O)Nc1c[c]c2c(C#N)c[nH]c2c1 + [H] | 114.5
nitro: N#Cc1c[nH]c2cc([N+](=O)[O-])ccc12 | N#Cc1c[nH]c2cc([N+](=O)[O-])c[c]c12 + [H] | 115.2
tert-butyl: CC(C)(C)c1ccc2c(C#N)c[nH]c2c1 | CC(C)(C)c1c[c]c2c(C#N)c[nH]c2c1 + [H] | 114.1
dimethylamino: CN(C)c1ccc2c(C#N)c[nH]c2c1 | CN(C)c1c[c]c2c(C#N)c[nH]c2c1 + [H] | 114.0
isopropyl: CC(C)c1ccc2c(C#N)c[nH]c2c1 | CC(C)c1c[c]c2c(C#N)c[nH]c2c1 + [H] | 114.1
benzyl: N#Cc1c[nH]c2cc(Cc3ccccc3)ccc12 | N#Cc1c[nH]c2cc(Cc3ccccc3)c[c]c12 + [H] | 114.2

cyano: CC(=O)Oc1cccc(C(=O)OCC#N)c1 | CC(=O)Oc1[c]c(C(=O)OCC#N)ccc1 + [H] | 114.7
amino: CC(=O)Oc1cccc(C(=O)OCN)c1 | CC(=O)Oc1[c]c(C(=O)OCN)ccc1 + [H] | 116.0
tert-butyl: CC(=O)Oc1cccc(C(=O)OCC(C)(C)C)c1 | CC(=O)Oc1[c]c(C(=O)OCC(C)(C)C)ccc1 + [H] | 114.8
methyl: CCOC(=O)c1cccc(OC(C)=O)c1 | CCOC(=O)c1[c]c(OC(C)=O)ccc1 + [H] | 114.8
hydroxymethyl: CC(=O)Oc1cccc(C(=O)OCCO)c1 | CC(=O)Oc1[c]c(C(=O)OCCO)ccc1 + [H] | 114.7
acetamido: CC(=O)NCOC(=O)c1cccc(OC(C)=O)c1 | CC(=O)NCOC(=O)c1[c]c(OC(C)=O)ccc1 + [H] | 115.3
isopropyl: CC(=O)Oc1cccc(C(=O)OCC(C)C)c1 | CC(=O)Oc1[c]c(C(=O)OCC(C)C)ccc1 + [H] | 114.3
fluoro: CC(=O)Oc1cccc(C(=O)OCF)c1 | CC(=O)Oc1[c]c(C(=O)OCF)ccc1 + [H] | 114.8
aminomethyl: CC(=O)Oc1cccc(C(=O)OCCN)c1 | CC(=O)Oc1[c]c(C(=O)OCCN)ccc1 + [H] | 114.6
H: COC(=O)c1cccc(OC(C)=O)c1 | COC(=O)c1[c]c(OC(C)=O)ccc1 + [H] | 114.9
dimethylamino: CC(=O)Oc1cccc(C(=O)OCN(C)C)c1 | CC(=O)Oc1[c]c(C(=O)OCN(C)C)ccc1 + [H] | 114.5
nitro: CC(=O)Oc1cccc(C(=O)OC[N+](=O)[O-])c1 | CC(=O)Oc1[c]c(C(=O)OC[N+](=O)[O-])ccc1 + [H] | 114.6
trifluoromethyl: CC(=O)Oc1cccc(C(=O)OCC(F)(F)F)c1 | CC(=O)Oc1[c]c(C(=O)OCC(F)(F)F)ccc1 + [H] | 115.1
chloro: CC(=O)Oc1cccc(C(=O)OCCl)c1 | CC(=O)Oc1[c]c(C(=O)OCCl)ccc1 + [H] | 114.7
formyl: CC(=O)Oc1cccc(C(=O)OCC=O)c1 | CC(=O)Oc1[c]c(C(=O)OCC=O)ccc1 + [H] | 114.5
carboxy: CC(=O)Oc1cccc(C(=O)OCC(=O)O)c1 | CC(=O)Oc1[c]c(C(=O)OCC(=O)O)ccc1 + [H] | 114.8
acetoxy: CC(=O)OCOC(=O)c1cccc(OC(C)=O)c1 | CC(=O)OCOC(=O)c1[c]c(OC(C)=O)ccc1 + [H] | 114.6
ethyl: CCCOC(=O)c1cccc(OC(C)=O)c1 | CCCOC(=O)c1[c]c(OC(C)=O)ccc1 + [H] | 114.4
hydroxy: CC(=O)Oc1cccc(C(=O)OCO)c1 | CC(=O)Oc1[c]c(C(=O)OCO)ccc1 + [H] | 115.0
methoxycarbonyl: COC(=O)COC(=O)c1cccc(OC(C)=O)c1 | COC(=O)COC(=O)c1[c]c(OC(C)=O)ccc1 + [H] | 114.9